# Reaction enthalpies from bond strengths, computed (gas phase, 298.15 K, bond dissociation enthalpies in kJ/mol, machine-learned potential, ±2 kJ/mol)

O=CCC=NCBr + ClCl → ClCC=NCBr + O=CCl: ΔH -105 kJ/mol
  broken: C-C in O=CCC=NCBr 297, Cl-Cl in ClCl 242
  formed: C-Cl in ClCC=NCBr 297, C-Cl in O=CCl 347

OC=CS + N → NS + C=CO: ΔH 75 kJ/mol
  broken: S-C in OC=CS 378, N-H in N 449
  formed: S-N in NS 279, C-H in C=CO 473

ClC1CCSC1 + CCl → CC1(Cl)CCSC1 + Cl: ΔH -47 kJ/mol
  broken: C-H in ClC1CCSC1 404, C-Cl in CCl 350
  formed: C-C in CC1(Cl)CCSC1 370, H-Cl in Cl 431

CC(C)CS(N)(=O)=O + BrBr → CBr + CC(Br)CS(N)(=O)=O: ΔH -23 kJ/mol
  broken: C-C in CC(C)CS(N)(=O)=O 364, Br-Br in BrBr 192
  formed: C-Br in CBr 294, C-Br in CC(Br)CS(N)(=O)=O 285

C#CCCCCN(C)C + Cl → C#CCCCC(Cl)N(C)C + [H][H]: ΔH 32 kJ/mol
  broken: C-H in C#CCCCCN(C)C 385, Cl-H in Cl 431
  formed: C-Cl in C#CCCCC(Cl)N(C)C 349, H-H in [H][H] 435